**Computed bonds broken and formed (isolated molecules, 298.15 K, bond dissociation enthalpies in kcal/mol, ±0.5 kcal/mol)**

O=C(NCO)OCC(F)(F)F + hydrogen chloride (Cl) → O=C(NCO)OC(Cl)C(F)(F)F + hydrogen ([H][H]): ΔH 18.2 kcal/mol
  broken: C-H in O=C(NCO)OCC(F)(F)F 99.8, Cl-H in hydrogen chloride (Cl) 103.0
  formed: C-Cl in O=C(NCO)OC(Cl)C(F)(F)F 80.5, H-H in hydrogen ([H][H]) 104.1